Electron affinities of radicals, computed (isolated molecules, 298.15 K, machine-learned potential, ±0.019 eV)

radical: anion, electron affinity (eV)
CC(C)CC([NH])=S: CC(C)CC([NH-])=S, 2.812
CC(C)CC([O])=S: CC(C)CC([O-])=S, 2.896
CCC(=S)[CH]C#N: CCC(=S)[CH-]C#N, 3.035